Enthalpies of isomers (calculated, isolated molecules, 298.15 K):

**C5H9NOS (±0.4 kcal/mol)**

{"isomer": "CC(=O)NC1CSC1", "relative_enthalpy_kcal_per_mol": 0.0}
{"isomer": "CN(C)C(=S)CC=O", "relative_enthalpy_kcal_per_mol": 11.9}
{"isomer": "O=C[C@H]1CCN(S)C1", "relative_enthalpy_kcal_per_mol": 18.5}
{"isomer": "O/N=C/[C@H]1CCSC1", "relative_enthalpy_kcal_per_mol": 32.3}
{"isomer": "C=CC(=N)C[S@](C)=O", "relative_enthalpy_kcal_per_mol": 33.4}
{"isomer": "O/N=C(\\S)CC1CC1", "relative_enthalpy_kcal_per_mol": 49.0}
{"isomer": "CO/N=C\\C=C\\SC", "relative_enthalpy_kcal_per_mol": 52.9}
{"isomer": "C=C(C)[C@H](CS)N=O", "relative_enthalpy_kcal_per_mol": 61.1}

**C6H7ClO (±0.4 kcal/mol)**

{"isomer": "C=CC(=C=O)CCCl", "relative_enthalpy_kcal_per_mol": 0.0}
{"isomer": "C#C/C=C(\\O)CCCl", "relative_enthalpy_kcal_per_mol": 13.1}

**C7H13NO3 (±0.2 kcal/mol)**

{"isomer": "COC[C@H]1COC(=O)[C@@H]1CN", "relative_enthalpy_kcal_per_mol": 0.0}
{"isomer": "COC[C@H]1COC(=O)[C@H]1CN", "relative_enthalpy_kcal_per_mol": 0.9}

**C6H13BO4 (±0.5 kcal/mol)**

{"isomer": "CC(C)[C@H](CB(O)O)C(=O)O", "relative_enthalpy_kcal_per_mol": 0.0}
{"isomer": "OC[C@H]1COC[C@H](B(O)O)C1", "relative_enthalpy_kcal_per_mol": 29.7}
{"isomer": "OB(O)C(O)(O)CC1CCC1", "relative_enthalpy_kcal_per_mol": 37.1}
{"isomer": "OB(O)[C@H](O)[C@H](O)CC1CC1", "relative_enthalpy_kcal_per_mol": 41.2}